**Vibrations (calculated, isolated molecules, harmonic)**

C[C@H](CC#N)N=O, C4H6N2O:

Frequencies (harmonic, cm-1): 79, 106, 143, 229, 276, 345, 370, 423, 515, 688, 811, 878, 920, 970, 1046, 1114, 1160, 1252, 1270, 1326, 1384, 1416, 1470, 1504, 1507, 1597, 2300, 3049, 3060, 3077, 3125, 3132, 3149
Zero-point energy: 261.3 kJ/mol
Entropy at 298.15 K (vibrations below 60 cm^-1 counted as 60): 359.1 J/(mol K)
Rotational constants (GHz): 5.639, 1.646, 1.356

C[C@H](C[C@@H]1CO1)N=O, C5H9NO2:

Frequencies (harmonic, cm-1): 52, 85, 97, 164, 228, 261, 333, 416, 436, 484, 683, 796, 808, 871, 904, 922, 964, 1039, 1051, 1102, 1163, 1165, 1172, 1191, 1262, 1278, 1294, 1327, 1382, 1410, 1460, 1475, 1505, 1507, 1535, 1596, 3044, 3048, 3055, 3103, 3114, 3126, 3133, 3142, 3210
Zero-point energy: 367.2 kJ/mol
Entropy at 298.15 K (vibrations below 60 cm^-1 counted as 60): 385.3 J/(mol K)
Rotational constants (GHz): 4.078, 1.187, 1.028

C[C@H](CCO)N=O, C4H9NO2:

Frequencies (harmonic, cm-1): 74, 97, 159, 205, 241, 307, 361, 386, 414, 526, 581, 794, 861, 878, 974, 1008, 1094, 1100, 1132, 1161, 1212, 1266, 1336, 1348, 1388, 1409, 1417, 1422, 1471, 1498, 1508, 1521, 1577, 3038, 3040, 3049, 3067, 3094, 3109, 3131, 3133, 3819
Zero-point energy: 354.1 kJ/mol
Entropy at 298.15 K (vibrations below 60 cm^-1 counted as 60): 369.3 J/(mol K)
Rotational constants (GHz): 3.554, 2.111, 1.559

C[C@H](CCl)N=O, C3H6ClNO:

Frequencies (harmonic, cm-1): 62, 108, 196, 211, 321, 356, 438, 565, 776, 805, 914, 942, 1062, 1110, 1137, 1240, 1290, 1328, 1371, 1409, 1478, 1499, 1507, 1599, 3049, 3080, 3093, 3132, 3138, 3157
Zero-point energy: 241.5 kJ/mol
Entropy at 298.15 K (vibrations below 60 cm^-1 counted as 60): 353.1 J/(mol K)
Rotational constants (GHz): 4.226, 1.966, 1.427

C[C@H](CF)N=O, C3H6FNO:

Frequencies (harmonic, cm-1): 64, 125, 197, 232, 348, 361, 496, 573, 821, 921, 962, 1060, 1096, 1141, 1186, 1283, 1318, 1351, 1409, 1429, 1499, 1507, 1511, 1599, 3050, 3062, 3078, 3120, 3133, 3139
Zero-point energy: 245.7 kJ/mol
Entropy at 298.15 K (vibrations below 60 cm^-1 counted as 60): 343.1 J/(mol K)
Rotational constants (GHz): 4.453, 3.072, 1.973

C[C@H](CO)N=O, C3H7NO2:

Frequencies (harmonic, cm-1): 101, 162, 201, 242, 327, 370, 432, 501, 636, 813, 916, 925, 1052, 1083, 1111, 1160, 1220, 1296, 1339, 1399, 1410, 1430, 1496, 1502, 1510, 1588, 3031, 3048, 3054, 3104, 3128, 3144, 3841
Zero-point energy: 278.6 kJ/mol
Entropy at 298.15 K (vibrations below 60 cm^-1 counted as 60): 339.2 J/(mol K)
Rotational constants (GHz): 4.516, 3.427, 2.171